Distorted molecules, calculated positions (Å), displacements from the relaxed shape (Å), forces (eV/Å, ±0.009) and work on the way back, half of force times distance (eV). Atoms in the order of the SMILES, hydrogens last

N#CCCOC(=O)OCc1ccco1

N1: at (-2.362, 4.322, 2.266); moved by (0.043, -0.023, 0.054); force (-1.999, 3.393, 0.997); work (0.055)
C2: at (-1.815, 3.386, 1.968); moved by (0.007, 0.014, -0.019); force (2.070, -3.438, -0.985); work (0.007)
C3: at (-1.135, 2.134, 1.659); moved by (-0.009, 0.018, -0.060); force (-1.999, -0.898, 9.400); work (0.281)
C4: at (-2.064, 0.926, 1.942); moved by (0.009, -0.011, 0.038); force (-0.254, 0.243, -3.555); work (0.070)
O5: at (-1.380, -0.303, 1.742); moved by (-0.020, -0.011, -0.004); force (0.145, -0.676, 0.627); work (-0.001)
C6: at (-1.175, -0.713, 0.434); moved by (-0.042, -0.070, -0.043); force (-0.442, 2.761, 4.029); work (0.174)
O7: at (-1.494, 0.003, -0.441); moved by (-0.021, 0.019, 0.053); force (-0.721, 0.620, -2.989); work (0.066)
O8: at (-0.506, -1.789, 0.489); moved by (-0.031, 0.007, 0.007); force (0.665, -2.385, -1.412); work (0.024)
C9: at (-0.049, -2.231, -0.892); moved by (0.018, 0.017, -0.061); force (-1.427, -1.884, 2.891); work (0.117)
C10: at (1.105, -1.497, -1.189); moved by (-0.041, 0.053, 0.115); force (4.205, -0.539, -1.207); work (0.170)
C11: at (1.344, -0.495, -2.045); moved by (0.001, -0.041, 0.037); force (-0.741, 1.556, -0.595); work (0.043)
C12: at (2.762, -0.269, -2.139); moved by (0.004, -0.012, 0.006); force (-0.946, 4.333, -3.252); work (0.038)
C13: at (3.298, -1.224, -1.478); moved by (-0.009, 0.024, -0.078); force (-0.875, -3.267, 3.033); work (0.154)
O14: at (2.389, -2.057, -0.818); moved by (0.046, -0.008, 0.061); force (-1.327, 1.619, -1.130); work (0.071)
H15: at (-0.239, 1.998, 2.395); moved by (0.044, -0.026, -0.007); force (-1.539, 0.443, -1.015); work (0.036)
H16: at (-0.737, 2.134, 0.822); moved by (0.011, 0.004, 0.123); force (3.195, -0.056, -8.112); work (0.481)
H17: at (-2.433, 1.008, 2.907); moved by (0.030, 0.100, -0.008); force (-0.288, -0.393, 1.960); work (0.032)
H18: at (-2.960, 0.915, 1.268); moved by (-0.069, -0.071, 0.078); force (0.797, 0.364, 0.408); work (0.025)
H19: at (0.126, -3.302, -0.673); moved by (-0.001, 0.005, 0.025); force (0.085, 0.663, -0.540); work (0.005)
H20: at (-0.851, -2.096, -1.584); moved by (0.034, 0.000, -0.055); force (-0.436, 0.196, -0.323); work (-0.001)
H21: at (0.567, 0.067, -2.557); moved by (-0.001, -0.071, -0.023); force (0.221, -0.104, 0.249); work (-0.001)
H22: at (3.324, 0.603, -2.674); moved by (0.033, 0.091, 0.000); force (-1.320, -2.001, 1.023); work (0.113)
H23: at (4.239, -1.449, -1.193); moved by (-0.080, 0.065, -0.035); force (2.934, -0.553, 0.500); work (0.144)

Sum of the work: 2.102 eV. Energy above the relaxed shape: 2.034 eV

CC(=O)C/C(C)=C/O

C1: at (0.570, 1.946, -1.289); moved by (0.030, 0.005, -0.009); force (-1.292, -0.773, -0.264); work (0.020)
C2: at (0.209, 0.499, -1.612); moved by (-0.007, -0.008, -0.003); force (-1.028, 2.620, 2.196); work (0.010)
O3: at (0.806, -0.076, -2.435); moved by (-0.018, 0.038, 0.019); force (1.892, -2.358, -2.859); work (0.089)
C4: at (-0.892, -0.143, -0.816); moved by (-0.002, 0.000, -0.019); force (0.376, -0.151, 0.835); work (0.008)
C5: at (-0.390, -0.592, 0.537); moved by (-0.027, -0.004, -0.007); force (0.660, -0.311, -0.745); work (0.006)
C6: at (0.672, -1.683, 0.510); moved by (0.004, -0.006, -0.017); force (-0.725, 0.809, -0.051); work (0.003)
C7: at (-0.834, 0.008, 1.635); moved by (-0.010, 0.011, -0.018); force (0.459, -0.420, 0.456); work (0.009)
O8: at (-0.451, -0.275, 2.910); moved by (0.011, -0.007, -0.029); force (-1.202, 1.273, 0.372); work (0.016)
H9: at (-0.274, 2.560, -1.588); moved by (0.023, -0.014, -0.010); force (-0.126, 0.235, -0.006); work (0.003)
H10: at (1.441, 2.258, -1.810); moved by (0.004, 0.008, -0.004); force (0.697, 0.090, -0.372); work (-0.002)
H11: at (0.674, 2.033, -0.237); moved by (0.006, -0.025, -0.033); force (0.206, 0.295, 1.036); work (0.020)
H12: at (-1.699, 0.541, -0.663); moved by (0.008, -0.024, -0.008); force (-0.612, 0.536, -0.028); work (0.009)
H13: at (-1.235, -0.999, -1.357); moved by (0.019, 0.002, 0.008); force (-0.291, -0.526, -0.497); work (0.005)
H14: at (1.554, -1.358, -0.030); moved by (-0.004, 0.010, -0.008); force (0.137, 0.080, -0.102); work (-0.001)
H15: at (0.969, -1.978, 1.495); moved by (-0.019, 0.006, -0.028); force (0.261, -0.215, 0.583); work (0.011)
H16: at (0.288, -2.558, 0.012); moved by (0.011, 0.003, -0.011); force (-0.140, -0.340, -0.236); work (0.000)
H17: at (-1.555, 0.798, 1.630); moved by (0.023, 0.028, 0.014); force (-0.304, 0.234, -0.116); work (0.001)
H18: at (0.203, -0.937, 2.951); moved by (-0.002, 0.021, 0.008); force (1.031, -1.076, -0.202); work (0.013)

Sum of the work: 0.222 eV. Energy above the relaxed shape: 0.219 eV

COC[C@H]1COC(=O)[C@@H]1c1ccco1

C1: at (0.257, -3.145, -1.526); moved by (0.000, 0.000, 0.000); force (0.018, -0.003, -0.031); work (0.000)
O2: at (-0.381, -2.168, -0.734); moved by (0.000, 0.000, 0.000); force (-0.031, 0.032, -0.021); work (0.000)
C3: at (-0.460, -0.930, -1.404); moved by (0.000, 0.000, 0.000); force (0.018, -0.027, -0.010); work (0.000)
C4: at (-1.069, 0.092, -0.470); moved by (0.000, 0.000, 0.000); force (0.044, -0.045, -0.078); work (0.000)
C5: at (-2.482, -0.263, -0.016); moved by (0.000, 0.000, 0.000); force (0.712, 0.354, 0.605); work (0.000)
O6: at (-2.570, 0.433, 1.285); moved by (0.096, 0.025, 0.045); force (-5.553, -1.689, -2.920); work (0.353)
C7: at (-1.471, 0.714, 1.796); moved by (0.000, 0.000, 0.000); force (3.991, 0.668, 1.112); work (0.000)
O8: at (-1.382, 1.259, 2.856); moved by (0.000, 0.000, 0.000); force (0.425, 0.418, 0.801); work (0.000)
C9: at (-0.353, 0.247, 0.875); moved by (0.000, 0.000, 0.000); force (0.461, 0.047, 0.048); work (0.000)
C10: at (0.822, 1.151, 0.879); moved by (0.000, 0.000, 0.000); force (-0.014, -0.042, -0.040); work (0.000)
C11: at (1.120, 2.317, 1.505); moved by (0.000, 0.000, 0.000); force (0.018, -0.014, -0.014); work (0.000)
C12: at (2.431, 2.686, 1.057); moved by (0.000, 0.000, 0.000); force (-0.003, 0.038, 0.013); work (0.000)
C13: at (2.824, 1.719, 0.198); moved by (0.000, 0.000, 0.000); force (0.035, -0.038, -0.033); work (0.000)
O14: at (1.856, 0.768, 0.071); moved by (0.000, 0.000, 0.000); force (0.028, 0.020, 0.004); work (0.000)
H15: at (0.293, -4.061, -0.944); moved by (0.000, 0.000, 0.000); force (-0.004, -0.006, 0.005); work (0.000)
H16: at (1.276, -2.837, -1.781); moved by (0.000, 0.000, 0.000); force (-0.023, -0.006, 0.007); work (0.000)
H17: at (-0.299, -3.326, -2.451); moved by (0.000, 0.000, 0.000); force (0.012, 0.002, 0.017); work (0.000)
H18: at (0.537, -0.603, -1.714); moved by (0.000, 0.000, 0.000); force (0.000, 0.010, 0.005); work (0.000)
H19: at (-1.080, -1.030, -2.305); moved by (0.000, 0.000, 0.000); force (0.010, -0.006, -0.009); work (0.000)
H20: at (-1.082, 1.060, -0.976); moved by (0.000, 0.000, 0.000); force (-0.001, -0.004, -0.005); work (0.000)
H21: at (-3.255, 0.090, -0.694); moved by (0.000, 0.000, 0.000); force (-0.096, 0.195, 0.338); work (0.000)
H22: at (-2.587, -1.336, 0.141); moved by (0.000, 0.000, 0.000); force (-0.041, 0.109, 0.195); work (0.000)
H23: at (-0.059, -0.749, 1.219); moved by (0.000, 0.000, 0.000); force (0.028, -0.001, 0.000); work (0.000)
H24: at (0.492, 2.825, 2.213); moved by (0.000, 0.000, 0.000); force (-0.015, -0.004, 0.012); work (0.000)
H25: at (3.000, 3.552, 1.344); moved by (0.000, 0.000, 0.000); force (-0.009, -0.017, -0.005); work (0.000)
H26: at (3.716, 1.558, -0.379); moved by (0.000, 0.000, 0.000); force (-0.007, 0.008, 0.003); work (0.000)

Sum of the work: 0.353 eV. Energy above the relaxed shape: 0.319 eV

S/C=C(\CCl)C1CC1

S1: at (-1.000, 2.400, -1.915); moved by (-0.081, -0.081, -0.112); force (0.567, -2.277, 1.311); work (0.004)
C2: at (-0.440, 0.592, -1.186); moved by (0.120, -0.241, 0.144); force (-2.003, 5.031, -1.153); work (0.809)
C3: at (-0.559, 0.134, 0.028); moved by (-0.015, -0.194, 0.117); force (-3.480, 9.548, -0.829); work (0.949)
C4: at (-1.205, 1.205, 1.090); moved by (-0.260, 0.058, -0.003); force (27.487, -34.190, 7.065); work (4.575)
Cl5: at (0.248, 2.130, 1.760); moved by (-0.159, -0.059, 0.079); force (0.153, 0.111, -0.117); work (0.020)
C6: at (-0.101, -1.033, 0.385); moved by (0.016, 0.032, 0.189); force (3.033, -8.747, 0.989); work (0.022)
C7: at (0.875, -1.857, -0.822); moved by (0.054, -0.045, -0.119); force (-2.019, -1.832, 5.794); work (0.358)
C8: at (1.411, -1.419, 0.680); moved by (0.108, -0.090, 0.044); force (-2.236, 2.247, -0.707); work (0.237)
H9: at (-0.726, 3.000, -0.770); moved by (-0.153, -0.072, -0.117); force (0.085, 0.500, 0.309); work (0.043)
H10: at (-0.306, 0.217, -2.105); moved by (0.016, 0.018, 0.069); force (1.142, -2.376, -2.462); work (0.097)
H11: at (-1.637, 1.780, 0.995); moved by (0.125, -0.043, 0.136); force (-24.724, 30.121, -6.362); work (2.625)
H12: at (-1.298, 0.491, 1.955); moved by (-0.083, -0.026, 0.019); force (-1.239, 1.260, -0.703); work (-0.028)
H13: at (-0.927, -1.597, 0.929); moved by (-0.061, 0.069, 0.232); force (1.485, -0.169, -0.696); work (0.132)
H14: at (1.280, -1.276, -1.614); moved by (0.079, 0.029, -0.037); force (-0.010, 0.076, -0.479); work (-0.010)
H15: at (0.480, -2.975, -0.897); moved by (-0.171, -0.105, -0.066); force (1.274, 2.744, -0.194); work (0.247)
H16: at (1.361, -2.130, 1.643); moved by (-0.103, -0.072, 0.227); force (1.103, 1.660, -2.566); work (0.408)
H17: at (1.929, -0.280, 0.592); moved by (-0.046, 0.204, -0.053); force (-0.617, -3.708, 0.797); work (0.385)

Sum of the work: 10.874 eV. Energy above the relaxed shape: 9.501 eV